# Effects of one substituent (calculated, isolated molecules, 298.15 K, machine-learned potential, ±2 kJ/mol)

## Bond dissociation enthalpy

{"substituent": "methyl", "molecule": "CCC(=O)OCC(N)=O", "product": "CCC(=O)O[CH]C(N)=O + [H]", "bond_dissociation_enthalpy_kj_per_mol": 388}
{"substituent": "ethyl", "molecule": "CCCC(=O)OCC(N)=O", "product": "CCCC(=O)O[CH]C(N)=O + [H]", "bond_dissociation_enthalpy_kj_per_mol": 388}
{"substituent": "H", "molecule": "CC(=O)OCC(N)=O", "product": "CC(=O)O[CH]C(N)=O + [H]", "bond_dissociation_enthalpy_kj_per_mol": 388}
{"substituent": "ethynyl", "molecule": "C#CCC(=O)OCC(N)=O", "product": "C#CCC(=O)O[CH]C(N)=O + [H]", "bond_dissociation_enthalpy_kj_per_mol": 392}
{"substituent": "trifluoromethyl", "molecule": "NC(=O)COC(=O)CC(F)(F)F", "product": "NC(=O)[CH]OC(=O)CC(F)(F)F + [H]", "bond_dissociation_enthalpy_kj_per_mol": 394}
{"substituent": "mercapto", "molecule": "NC(=O)COC(=O)CS", "product": "NC(=O)[CH]OC(=O)CS + [H]", "bond_dissociation_enthalpy_kj_per_mol": 395}
{"substituent": "dimethoxyphosphoryloxy", "molecule": "COP(=O)(OC)OCC(=O)OCC(N)=O", "product": "COP(=O)(OC)OCC(=O)O[CH]C(N)=O + [H]", "bond_dissociation_enthalpy_kj_per_mol": 401}
{"substituent": "methoxycarbonyl", "molecule": "COC(=O)CC(=O)OCC(N)=O", "product": "COC(=O)CC(=O)O[CH]C(N)=O + [H]", "bond_dissociation_enthalpy_kj_per_mol": 405}

## Deprotonation enthalpy

{"substituent": "2-hydroxyethyl", "molecule": "COC(=O)CC(O)CCO", "product": "COC(=O)CC([O-])CCO", "deprotonation_enthalpy_kj_per_mol": 1491}
{"substituent": "carbamoyl", "molecule": "COC(=O)CC(O)C(N)=O", "product": "COC(=O)CC([O-])C(N)=O", "deprotonation_enthalpy_kj_per_mol": 1494}
{"substituent": "acetyl", "molecule": "COC(=O)CC(O)C(C)=O", "product": "COC(=O)CC([O-])C(C)=O", "deprotonation_enthalpy_kj_per_mol": 1511}
{"substituent": "4-methylphenyl", "molecule": "COC(=O)CC(O)c1ccc(C)cc1", "product": "COC(=O)CC([O-])c1ccc(C)cc1", "deprotonation_enthalpy_kj_per_mol": 1524}
{"substituent": "trimethylsilyl", "molecule": "COC(=O)CC(O)[Si](C)(C)C", "product": "COC(=O)CC([O-])[Si](C)(C)C", "deprotonation_enthalpy_kj_per_mol": 1537}
{"substituent": "cyclobutyl", "molecule": "COC(=O)CC(O)C1CCC1", "product": "COC(=O)CC([O-])C1CCC1", "deprotonation_enthalpy_kj_per_mol": 1547}
{"substituent": "H", "molecule": "COC(=O)CCO", "product": "COC(=O)CC[O-]", "deprotonation_enthalpy_kj_per_mol": 1553}
{"substituent": "methyl", "molecule": "COC(=O)CC(C)O", "product": "COC(=O)CC(C)[O-]", "deprotonation_enthalpy_kj_per_mol": 1554}